Computed reaction thermochemistry (gas phase, 298.15 K, from a machine-learned potential, ±0.6 kcal/mol)

reaction	reaction enthalpy (kcal/mol)	ΔG (kcal/mol)
C=CCCC(C)OC(C)=O + Br = CC(=O)OC(C)CCC(C)Br	-19.2	-8.2